**Geometry (calculated, isolated molecules, Å, at the energy minimum)**

31
C9H16N2O3S
H 2.569 1.870 -0.008
C -0.759 -1.005 0.306
C 1.589 1.825 -0.475
O 2.346 -1.743 2.589
H -1.695 1.590 0.594
O -1.765 0.891 -3.196
H 0.390 2.651 1.036
H -0.819 -2.003 -0.130
H 1.949 -3.795 1.255
N -2.804 0.251 -2.493
C 0.441 1.702 0.491
H 2.411 2.025 -2.395
C 1.514 1.908 -1.803
H 0.337 -4.045 1.648
C -2.408 -0.134 -1.343
O -0.081 -2.063 3.062
C -0.918 1.465 -0.166
H 0.574 1.867 -2.336
H -1.108 2.206 -0.942
C 0.724 0.614 1.536
N 1.021 -3.399 1.282
C 0.621 -0.772 0.905
C -1.043 0.054 -0.759
H -0.317 -0.052 -1.566
H -1.504 -0.942 1.104
H 1.394 -0.896 0.141
H -2.190 1.100 -4.031
H -3.183 -0.621 -0.761
S 1.011 -1.991 2.140
H 1.713 0.754 1.971
H -0.008 0.685 2.344

Structure: C=C[C@H]1C[C@H](/C=N\O)C[C@H](S(N)(=O)=O)C1